Reaction thermochemistry (calculated, gas phase, 298.15 K, from a machine-learned potential, ±0.8 kcal/mol)

reaction	reaction enthalpy (kcal/mol)	ΔG (kcal/mol)	log10 K
O=C(CCl)Oc1ccnc([N+](=O)[O-])n1 + Cl -> CC(=O)Oc1ccnc([N+](=O)[O-])n1 + ClCl	21.6	20.3	-14.8
CC(=O)Oc1nc([N+](=O)[O-])ncc1[N+](=O)[O-] + O -> CC(=O)Oc1ccnc([N+](=O)[O-])n1 + O[N+](=O)[O-]	20.8	19.0	-13.9
CC(=O)Oc1ccnc(N)n1 + 2 O -> CC(=O)Oc1ccnc([N+](=O)[O-])n1 + 3 [H][H]	126.8	123.4	-90.5
CC(=O)Oc1nc([N+](=O)[O-])ncc1Cl + Cl -> CC(=O)Oc1ccnc([N+](=O)[O-])n1 + ClCl	25.3	24.8	-18.2
COC(O)c1cccc(-c2ccccc2)n1 -> O=Cc1cccc(-c2ccccc2)n1 + CO	11.1	-1.9	1.4
ON=Cc1cccc(-c2ccccc2)n1 + O -> O=Cc1cccc(-c2ccccc2)n1 + NO	13.4	12.1	-8.8
O=Cc1cccc(-c2ccccc2[N+](=O)[O-])n1 + O -> O=Cc1cccc(-c2ccccc2)n1 + O[N+](=O)[O-]	25.6	23.9	-17.6
NCC(N)=O + O=C(O)C(CS)C(F)(F)F -> NC(=O)CNC(=O)C(CS)C(F)(F)F + O	-8.2	-6.6	4.9
CCS + NC(=O)CNC(=O)CC(F)(F)F -> NC(=O)CNC(=O)C(CS)C(F)(F)F + C	-4.2	-2.3	1.7
NC(=O)CNC(=O)C(C(S)Cl)C(F)(F)F + Cl -> NC(=O)CNC(=O)C(CS)C(F)(F)F + ClCl	23.0	22.1	-16.2
NC(=O)CNC(=O)C(Cl)(CS)C(F)(F)F + Cl -> NC(=O)CNC(=O)C(CS)C(F)(F)F + ClCl	24.1	22.0	-16.1
S=C(NCCl)NC1(Cl)CCC1 + Cl -> S=C(NCCl)NC1CCC1 + ClCl	31.8	30.5	-22.4
OCNC(=S)NC1CCC1 + Cl -> S=C(NCCl)NC1CCC1 + O	0.2	-0.7	0.5
S=C(NC(Cl)Cl)NC1CCC1 + Cl -> S=C(NCCl)NC1CCC1 + ClCl	25.4	24.8	-18.2
CCCCNC(=S)NCCl -> S=C(NCCl)NC1CCC1 + [H][H]	32.6	25.4	-18.6
CCC(CN)C(=O)NCC(C)(O)OC -> CCC(CN)C(=O)NCC(C)=O + CO	11.1	-3.1	2.3
CCC(Cl)(CN)C(=O)NCC(C)=O + Cl -> CCC(CN)C(=O)NCC(C)=O + ClCl	31.9	30.6	-22.4
CCC(CN)C(=O)NCC(C)=NO + O -> CCC(CN)C(=O)NCC(C)=O + NO	10.6	8.8	-6.5
CCC(CN)C(=O)NCC(C)=NC + O -> CCC(CN)C(=O)NCC(C)=O + CN	-0.5	-1.5	1.1
CC(C)c1nc(S)c(Cl)o1 + Cl -> CC(C)c1nc(S)co1 + ClCl	25.3	24.7	-18.1
CC(C)c1nc(S)c([N+](=O)[O-])o1 + O -> CC(C)c1nc(S)co1 + O[N+](=O)[O-]	26.0	23.9	-17.5
CC(CCl)c1nc(S)co1 + Cl -> CC(C)c1nc(S)co1 + ClCl	27.8	27.4	-20.1
CC(C)(Cl)c1nc(S)co1 + Cl -> CC(C)c1nc(S)co1 + ClCl	29.6	28.6	-21.0
CC(O)C(N)=O + COCOC=O -> COCOC(=O)C(O)C(N)=O + C	-8.7	-5.3	3.9
COCOC(=O)C(=O)C(N)=O + [H][H] -> COCOC(=O)C(O)C(N)=O	-27.3	-17.8	13.1
NC(=O)C(O)C(=O)OCOCCl + Cl -> COCOC(=O)C(O)C(N)=O + ClCl	30.7	29.7	-21.8
COCO + NC(=O)C(O)C(=O)O -> COCOC(=O)C(O)C(N)=O + O	1.9	2.9	-2.1
C#CCC=CC(Cl)Cc1ccccc1 + Cl -> C#CCC=CCCc1ccccc1 + ClCl	30.2	29.7	-21.8
C#CCC(Cl)CCCc1ccccc1 -> C#CCC=CCCc1ccccc1 + Cl	15.9	4.8	-3.5
C#CCCCCCc1ccccc1 -> C#CCC=CCCc1ccccc1 + [H][H]	28.5	19.8	-14.5
C#CCC=CCCc1cccc(Cl)c1 + Cl -> C#CCC=CCCc1ccccc1 + ClCl	29.2	28.2	-20.7